Calculated conformers (gas phase, atoms numbered as in the SMILES, hydrogens last, ±0.4 kJ/mol):

**C#C[C@H]1CCC[C@]2(N)CCC[C@@H]3C[C@@H](P(C)C)[C@@]312**

conformer,shape,relative energy (kJ/mol)
1,C6-C7-N8-H27 -66°; C13-C14-P15-C16 -170°,0.0
2,C6-C7-N8-H27 170°; C13-C14-P15-C16 -167°,5.8
3,C6-C7-N8-H27 -49°; C13-C14-P15-C16 -71°,12.6
4,C6-C7-N8-H27 -65°; C13-C14-P15-C16 30°,14.8
5,C6-C7-N8-H27 -64°; C13-C14-P15-C16 -66°,20.1

**C#C[C@H]1CCC[C@@]2(N)CCC[C@@H]3C[C@H](P(C)C)[C@]312**

conformer,shape,relative energy (kJ/mol)
1,C6-C7-N8-H27 -47°; C13-C14-P15-C16 58°,0.0
2,C6-C7-N8-H27 83°; C13-C14-P15-C16 8°,2.3
3,C6-C7-N8-H27 -174°; C13-C14-P15-C16 7°,10.1
4,C6-C7-N8-H27 73°; C13-C14-P15-C16 98°,10.8
5,C6-C7-N8-H27 -54°; C13-C14-P15-C16 63°,12.5